**Deprotonation enthalpies of O=C(NCS)OC[N+](=O)[O-] (calculated, gas phase, 298.15 K, ±0.5 kcal/mol)**

ion formed                  atom  deprotonation enthalpy (kcal/mol)
O=C(NC[S-])OC[N+](=O)[O-]   S     337.2
O=C([N-]CS)OC[N+](=O)[O-]   N     339.1
O=C(NCS)O[CH-][N+](=O)[O-]  C     348.7